A relaxed molecule, calculated positions (Å). Atoms in no particular order

30
C13H15NO
H -2.597 -1.261 0.260
C 1.207 0.267 -0.436
H 1.391 -1.878 -0.536
N 2.595 0.205 -2.892
H -1.928 -1.847 2.499
C 2.273 -0.912 -2.236
C -1.096 0.222 0.667
H -1.885 2.901 0.746
H -1.563 0.596 1.583
C 0.180 -1.771 2.220
C 1.548 1.435 -1.113
H -1.297 -3.121 1.487
C 0.907 -0.720 1.839
C -1.976 2.477 -0.247
C 0.433 0.325 0.865
H -1.936 3.178 -1.070
H 1.909 -0.591 2.233
H 1.286 2.403 -0.705
H 2.578 -1.841 -2.703
C -1.596 1.082 -0.459
H -1.014 -1.639 -0.400
C -1.201 -2.057 1.707
H 0.599 -2.462 2.941
C 1.597 -0.935 -1.023
H 2.504 2.257 -2.852
O -2.974 1.459 -0.370
C 2.232 1.355 -2.318
C -1.528 -1.227 0.472
H -1.292 0.790 -1.458
H 0.636 1.309 1.298

Bonds of each atom but hydrogen, with their lengths:
C2: C11 1.392, C15 1.515, C24 1.393
N4: C6 1.335, C27 1.336
C6: N4 1.335, H19 1.084, C24 1.389
C7: H9 1.094, C15 1.545, C20 1.502, C28 1.525
C10: C13 1.334, C22 1.501, H23 1.083
C11: C2 1.392, H18 1.083, C27 1.388
C13: C10 1.334, C15 1.505, H17 1.084
C14: H8 1.084, H16 1.082, C20 1.461, O26 1.431
C15: C2 1.515, C7 1.545, C13 1.505, H30 1.094
C20: C7 1.502, C14 1.461, O26 1.431, H29 1.084
C22: H5 1.095, C10 1.501, H12 1.091, C28 1.524
C24: C2 1.393, H3 1.081, C6 1.389
O26: C14 1.431, C20 1.431
C27: N4 1.336, C11 1.388, H25 1.083
C28: H1 1.090, C7 1.525, H21 1.093, C22 1.524

Double bond: C10=C13
Aromatic bonds: C2:C11, C2:C24, N4:C6, N4:C27, C6:C24, C11:C27

SMILES: C1=C[C@@H](c2ccncc2)[C@@H]([C@@H]2CO2)CC1

Atoms in the order of the SMILES: C10, C13, C15, C2, C11, C27, N4, C6, C24, C7, C20, C14, O26, C28, C22